Tautomeric equilibria, calculated (gas phase, 298.15 K, ±1.7 kJ/mol):

tautomer A: tautomer B; ΔH (A to B) (kJ/mol); ΔG (A to B) (kJ/mol); B at equilibrium (%)
C=C(O)C(=CC)SC#N: C=CC(SC#N)C(C)=O; -31; -34; >99
C=CC(SC#N)C(=C)O: C=CC(SC#N)C(C)=O; -49; -52; >99
C=CC(SC#N)=C(C)O: C=CC(SC#N)C(C)=O; -15; -17; >99
CC=C(SC#N)C(C)=O: C=CC(SC#N)C(C)=O; 13; 12; <1
C=CC(SC#N)=C(N)O: C=CC(SC#N)C(N)=O; -54; -56; >99
C=CC(SC#N)C(=N)O: C=CC(SC#N)C(N)=O; -58; -59; >99